## Geometry, calculated (isolated molecules, Å, at the energy minimum)

### O[C@@H]1C=COC1, C4H6O2

Rotational constants (GHz): 6.701, 3.666, 2.833

12
O[C@@H]1C=COC1
O 1.3507 1.1087 -0.7986
C 0.7511 0.3638 0.2561
C 0.4822 -1.0619 -0.1323
C -0.8337 -1.1965 -0.3150
O -1.5780 -0.1011 -0.0111
C -0.6653 0.8284 0.6109
H 0.9463 0.8180 -1.6201
H 1.4241 0.4808 1.1016
H 1.2323 -1.8050 -0.3383
H -1.3982 -2.0395 -0.6790
H -0.8332 0.7781 1.6866
H -0.8784 1.8261 0.2393

### Nc1ccc([C@H]2C=C[C@@H](C(F)F)C=C2)cc1, C13H13F2N

Rotational constants (GHz): 1.217, 0.239, 0.225

29
Nc1ccc([C@H]2C=C[C@@H](C(F)F)C=C2)cc1
N 2.6927 -0.5984 -4.0226
C 2.0688 -0.1681 -2.8490
C 2.2316 1.1394 -2.3934
C 1.5576 1.5776 -1.2596
C 0.7066 0.7341 -0.5526
C -0.0327 1.2161 0.6823
C -1.5181 1.2018 0.4621
C -2.3880 0.5612 1.2424
C -1.9872 -0.2267 2.4545
C -2.4920 -1.6516 2.3368
F -2.2012 -2.3470 3.4692
F -3.8464 -1.6601 2.2114
C -0.5043 -0.2240 2.6807
C 0.3574 0.4202 1.8942
C 0.5486 -0.5726 -1.0139
C 1.2159 -1.0213 -2.1430
H 3.5370 -0.0998 -4.2481
H 2.8323 -1.5936 -4.0756
H 2.8845 1.8159 -2.9299
H 1.7004 2.5961 -0.9206
H 0.2786 2.2551 0.8420
H -1.8796 1.7505 -0.3991
H -3.4449 0.5976 1.0132
H -2.4940 0.1768 3.3388
H -2.0696 -2.1916 1.4891
H -0.1413 -0.7782 3.5363
H 1.4163 0.3786 2.1190
H -0.1057 -1.2496 -0.4788
H 1.0768 -2.0386 -2.4860

### Nc1ccc([C@H]2C=C[C@H](C(F)F)C=C2)cc1, C13H13F2N

Rotational constants (GHz): 1.791, 0.203, 0.203

29
Nc1ccc([C@H]2C=C[C@H](C(F)F)C=C2)cc1
N 3.5363 -3.6314 -0.1223
C 2.5477 -2.6641 -0.3210
C 2.2254 -2.2270 -1.6049
C 1.2842 -1.2207 -1.7890
C 0.6431 -0.6246 -0.7080
C -0.3813 0.4781 -0.9031
C -1.7236 0.0627 -0.3735
C -2.4065 0.7329 0.5543
C -1.9294 2.0170 1.1655
C -2.9426 3.1162 0.9090
F -4.1483 2.7753 1.4387
F -2.5558 4.2641 1.5278
C -0.5839 2.4360 0.6518
C 0.0906 1.7593 -0.2775
C 0.9709 -1.0659 0.5742
C 1.9076 -2.0686 0.7696
H 3.6646 -4.2552 -0.9014
H 3.4445 -4.1422 0.7400
H 2.7154 -2.6728 -2.4609
H 1.0467 -0.8966 -2.7947
H -0.4700 0.6346 -1.9841
H -2.1281 -0.8623 -0.7665
H -3.3613 0.3563 0.8968
H -1.8940 1.9159 2.2563
H -3.0841 3.3309 -0.1499
H -0.1648 3.3429 1.0673
H 1.0607 2.1191 -0.5981
H 0.4842 -0.6163 1.4305
H 2.1517 -2.3936 1.7730